Calculated conformers (gas phase, atoms numbered as in the SMILES, hydrogens last, from a machine-learned potential, ±0.4 kJ/mol)

O=C(O)CCC(F)(F)[C@@H](S)c1conn1:

conformer: shape, energy above the lowest (kJ/mol)
1: O1-C2-O3-H16 0°; O1-C2-C4-C5 -24°; C2-C4-C5-C6 -83°; C4-C5-C6-F7 45°; C5-C6-C9-S10 55°, 0.00
2: O1-C2-O3-H16 0°; O1-C2-C4-C5 1°; C2-C4-C5-C6 -177°; C4-C5-C6-F7 59°; C5-C6-C9-S10 -61°, 0.00
3: O1-C2-O3-H16 0°; O1-C2-C4-C5 4°; C2-C4-C5-C6 -178°; C4-C5-C6-F7 56°; C5-C6-C9-S10 58°, 3.02
4: O1-C2-O3-H16 -2°; O1-C2-C4-C5 136°; C2-C4-C5-C6 -71°; C4-C5-C6-F7 56°; C5-C6-C9-S10 -63°, 3.40
5: O1-C2-O3-H16 0°; O1-C2-C4-C5 -1°; C2-C4-C5-C6 170°; C4-C5-C6-F7 -62°; C5-C6-C9-S10 -75°, 3.57

O=C(O)CCOc1[nH]cnc1OCC[N+](=O)[O-]:

1: O1-C2-O3-H18 -176°; O1-C2-C4-C5 111°; C2-C4-C5-O6 -56°; C4-C5-O6-C7 84°; C5-O6-C7-N8 -121°; hydrogen bond O3-H···O17 1.87 Å, 0.00
2: O1-C2-O3-H18 3°; O1-C2-C4-C5 7°; C2-C4-C5-O6 -177°; C4-C5-O6-C7 72°; C5-O6-C7-N8 -165°, 4.77
3: O1-C2-O3-H18 -11°; O1-C2-C4-C5 154°; C2-C4-C5-O6 -56°; C4-C5-O6-C7 -42°; C5-O6-C7-N8 -83°; hydrogen bond O3-H···O17 1.99 Å, 4.81
4: O1-C2-O3-H18 0°; O1-C2-C4-C5 -13°; C2-C4-C5-O6 -67°; C4-C5-O6-C7 138°; C5-O6-C7-N8 -75°; hydrogen bond N8-H···O1 2.10 Å, 5.77
5: O1-C2-O3-H18 0°; O1-C2-C4-C5 -13°; C2-C4-C5-O6 -67°; C4-C5-O6-C7 138°; C5-O6-C7-N8 -75°; hydrogen bond N8-H···O1 2.11 Å, 8.64

O=C(O)CCOc1cncc2c[nH]cc12:

1: O1-C2-O3-H16 -1°; O1-C2-C4-C5 -30°; C2-C4-C5-O6 -70°; C4-C5-O6-C7 178°; C5-O6-C7-C8 1°, 0.00
2: O1-C2-O3-H16 0°; O1-C2-C4-C5 1°; C2-C4-C5-O6 180°; C4-C5-O6-C7 180°; C5-O6-C7-C8 0°, 0.04
3: O1-C2-O3-H16 -1°; O1-C2-C4-C5 130°; C2-C4-C5-O6 -59°; C4-C5-O6-C7 179°; C5-O6-C7-C8 1°, 0.38
4: O1-C2-O3-H16 0°; O1-C2-C4-C5 -4°; C2-C4-C5-O6 -179°; C4-C5-O6-C7 -79°; C5-O6-C7-C8 -3°, 3.95
5: O1-C2-O3-H16 0°; O1-C2-C4-C5 -134°; C2-C4-C5-O6 179°; C4-C5-O6-C7 180°; C5-O6-C7-C8 1°, 4.68

O=C(O)CCOc1cnsc1NCc1cccnn1:

1: O1-C2-O3-H20 3°; O1-C2-C4-C5 -103°; C2-C4-C5-O6 61°; C4-C5-O6-C7 -140°; C5-O6-C7-C8 -77°; hydrogen bond O3-H···N19 1.81 Å; hydrogen bond N12-H···O1 2.18 Å, 0.00
2: O1-C2-O3-H20 0°; O1-C2-C4-C5 -13°; C2-C4-C5-O6 -69°; C4-C5-O6-C7 164°; C5-O6-C7-C8 95°; hydrogen bond N12-H···O1 2.01 Å, 12.29
3: O1-C2-O3-H20 -18°; O1-C2-C4-C5 123°; C2-C4-C5-O6 -51°; C4-C5-O6-C7 154°; C5-O6-C7-C8 24°; hydrogen bond O3-H···N19 1.87 Å, 13.26
4: O1-C2-O3-H20 0°; O1-C2-C4-C5 4°; C2-C4-C5-O6 -179°; C4-C5-O6-C7 -176°; C5-O6-C7-C8 -8°, 22.38
5: O1-C2-O3-H20 0°; O1-C2-C4-C5 5°; C2-C4-C5-O6 -179°; C4-C5-O6-C7 72°; C5-O6-C7-C8 14°, 27.30

O=C(O)CCc1c[nH]nn1:

1: O1-C2-O3-H11 -1°; O1-C2-C4-C5 -12°; C2-C4-C5-C6 -70°; C4-C5-C6-C7 87°, 0.00
2: O1-C2-O3-H11 0°; O1-C2-C4-C5 1°; C2-C4-C5-C6 179°; C4-C5-C6-C7 124°, 5.23
3: O1-C2-O3-H11 -175°; O1-C2-C4-C5 109°; C2-C4-C5-C6 85°; C4-C5-C6-C7 156°; hydrogen bond O3-H···N10 1.82 Å, 8.11
4: O1-C2-O3-H11 -2°; O1-C2-C4-C5 -40°; C2-C4-C5-C6 -70°; C4-C5-C6-C7 6°, 10.22

O=C(O)CN(C#Cc1nc[nH]n1)c1ccn[nH]1:

1: O1-C2-O3-H18 -1°; O1-C2-C4-N5 -7°; C2-C4-N5-C6 84°; C4-N5-C13-C14 -13°, 0.00
2: O1-C2-O3-H18 -1°; O1-C2-C4-N5 154°; C2-C4-N5-C6 94°; C4-N5-C13-C14 -10°, 0.57
3: O1-C2-O3-H18 1°; O1-C2-C4-N5 -157°; C2-C4-N5-C6 -94°; C4-N5-C13-C14 11°, 0.95
4: O1-C2-O3-H18 1°; O1-C2-C4-N5 16°; C2-C4-N5-C6 130°; C4-N5-C13-C14 -119°; hydrogen bond N17-H···O1 2.08 Å, 4.17